A distorted molecule, calculated positions (Å) and forces (eV/Å, ±0.009). Atoms in the order of the SMILES, hydrogens last

## C#CCCOCOCC(=O)O

Energy above the relaxed shape: 3.656 eV

Positions:
C1 0.517 -4.273 1.995
C2 0.855 -3.296 1.587
C3 1.193 -1.972 1.278
C4 0.067 -0.870 1.089
O5 0.465 0.343 0.742
C6 -0.476 1.319 0.698
O7 -1.384 1.157 -0.332
C8 -0.661 1.204 -1.725
C9 -0.593 2.667 -2.063
O10 -0.815 3.608 -1.309
O11 0.077 2.920 -3.261
H12 0.065 -5.360 2.114
H13 1.887 -1.574 2.137
H14 1.770 -1.894 0.297
H15 -0.602 -1.400 0.253
H16 -0.378 -0.919 2.006
H17 -1.167 1.274 1.591
H18 -0.081 2.146 0.660
H19 -1.295 0.752 -2.304
H20 0.310 0.673 -1.563
H21 0.012 3.802 -3.406

Forces:
C1 -5.353 -14.677 4.133
C2 2.532 10.066 -3.675
C3 3.241 4.508 -0.910
C4 -1.117 -5.992 -2.644
O5 3.095 1.386 -0.581
C6 -6.273 -7.469 1.872
O7 0.745 -0.473 -3.457
C8 1.784 2.382 6.411
C9 2.484 2.751 0.468
O10 -0.389 -1.904 -1.287
O11 -0.986 -5.213 1.456
H12 1.468 3.168 0.005
H13 -0.954 -0.651 -1.675
H14 -0.239 -0.349 1.312
H15 0.760 1.358 1.749
H16 -2.081 0.405 2.359
H17 0.817 0.001 -0.486
H18 4.604 8.459 -0.457
H19 -3.227 -2.845 -3.398
H20 -0.728 0.778 -0.638
H21 -0.186 4.309 -0.554